Reaction thermochemistry, computed (isolated molecules, 298.15 K, ±0.03 eV):

| reaction | type | heat of reaction (eV) |
| --- | --- | --- |
| C=Cc1cc(N)nc(C=C)n1 + [H][H] (hydrogen) ⇌ C=Cc1cc(N)nc(CC)n1 | hydrogenation of the C=C bond | -1.239 |
| C=Cc1cc(N)nc(C=C)n1 + O (water) ⇌ C=Cc1nc(N)cc(C(C)O)n1 | addition of water to the C=C bond | -0.493 |
| C=Cc1cc(N)nc(C=C)n1 + C=CC=C (1,3-butadiene) ⇌ C=Cc1cc(N)nc(C2CC=CCC2)n1 | Diels-Alder reaction with 1,3-butadiene | -1.652 |
| C=Cc1cc(N)nc(C=C)n1 + C (methane) ⇌ C=C (ethylene) + C=Cc1cc(N)nc(C)n1 | exchange of groups with methane | 0.280 |
| C=Cc1cc(NC(C)=O)nc(N(C)C)n1 + BrBr (bromine) ⇌ CC(=O)Nc1cc(C(Br)CBr)nc(N(C)C)n1 | addition of bromine to the C=C bond | -1.163 |
| C=Cc1cc(NC(C)=O)nc(N(C)C)n1 + Br (hydrogen bromide) ⇌ CC(=O)Nc1cc(C(C)Br)nc(N(C)C)n1 | addition of hydrogen bromide to the C=C bond | -0.697 |
| C=Cc1cc(NC(C)=O)nc(N(C)C)n1 + ClCl (chlorine) ⇌ C=Cc1nc(N(C)C)nc(NC(C)=O)c1Cl + Cl (hydrogen chloride) | chlorination of the aromatic ring | -1.085 |